## Calculated acidities (isolated molecules, 298.15 K, machine-learned potential, ±0.03 eV)

### CCOCP(C)c1ccc(NCS)nc1

ion formed: atom, deprotonation enthalpy (eV)
- CCOCP(C)c1ccc(NC[S-])nc1: S, 14.878
- CCOCP(C)c1ccc([N-]CS)nc1: N, 15.128

### CCOCP(C)c1nc[nH]n1

- CCOCP(C)c1nc[n-]n1: N, 14.619

### CCOCS(=O)(=O)c1cc(F)ccc1C

- CCO[CH-]S(=O)(=O)c1cc(F)ccc1C: C, 15.630

### CCOCc1c(C(C)=O)ccc(N)c1NO

- CCOCc1c(C(C)=O)ccc([NH-])c1NO: N, 14.960
- CCOCc1c(C(C)=O)ccc(N)c1N[O-]: O, 15.275
- CCOCc1c(C(C)=O)ccc(N)c1[N-]O: N, 15.366
- [CH2-]C(=O)c1ccc(N)c(NO)c1COCC: C, 15.478